## Conformers, calculated (gas phase, atoms numbered as in the SMILES, hydrogens last, from a machine-learned potential, ±0.004 eV)

### CN(c1nn[nH]n1)[C@@]12CCCC[C@@H]1[C@@H]1[C@H](NC[C@H]1S(C)(=O)=O)S2

| conformer | shape | ΔE (eV) |
| --- | --- | --- |
| 1 | C1-N2-C3-N4 167°; C1-N2-C8-C9 38°; C17-C18-S19-C20 -61° | 0.000 |
| 2 | C1-N2-C3-N4 166°; C1-N2-C8-C9 31°; C17-C18-S19-C20 -53°; N2 on C8 axial; S23 on C8 equatorial; C14 on C13 axial | 0.007 |
| 3 | C1-N2-C3-N4 -38°; C1-N2-C8-C9 46°; C17-C18-S19-C20 -60° | 0.040 |
| 4 | C1-N2-C3-N4 173°; C1-N2-C8-C9 39°; C17-C18-S19-C20 61° | 0.073 |
| 5 | C1-N2-C3-N4 -35°; C1-N2-C8-C9 42°; C17-C18-S19-C20 61° | 0.109 |

### CN(c1nn[nH]n1)[C@@]12CCCC[C@@H]1[C@H]1[C@H](NC[C@H]1S(C)(=O)=O)S2

| conformer | shape | ΔE (eV) |
| --- | --- | --- |
| 1 | C1-N2-C3-N4 162°; C1-N2-C8-C9 60°; C17-C18-S19-C20 -177° | 0.000 |
| 2 | C1-N2-C3-N4 -171°; C1-N2-C8-C9 73°; C17-C18-S19-C20 -178° | 0.028 |
| 3 | C1-N2-C3-N4 162°; C1-N2-C8-C9 -93°; C17-C18-S19-C20 -74° | 0.096 |
| 4 | C1-N2-C3-N4 161°; C1-N2-C8-C9 61°; C17-C18-S19-C20 -175° | 0.186 |
| 5 | C1-N2-C3-N4 27°; C1-N2-C8-C9 84°; C17-C18-S19-C20 -177° | 0.247 |